Bonds broken and formed, computed (isolated molecules, 298.15 K, bond dissociation enthalpies in kcal/mol, ±0.6 kcal/mol):

CC(=O)c1c[nH]c(C(C)(C)C)n1 + Cl (hydrogen chloride) → CCl (chloromethane) + CC(=O)c1c[nH]c(C(C)C)n1; broken C-C in CC(=O)c1c[nH]c(C(C)(C)C)n1 79.8, Cl-H in Cl (hydrogen chloride) 103.0; formed C-Cl in CCl (chloromethane) 83.6, C-H in CC(=O)c1c[nH]c(C(C)C)n1 89.5; ΔH 182.8 - 173.1 = 9.7 kcal/mol